## Bond lengths and angles (computed, isolated molecules, atoms numbered as in the SMILES, hydrogens last)

### C1CN[C@H]2CCC[C@H]3CNCC[C@@H]3C[C@@H]2C1

bond	length (Å)
C1-C2	1.521
C2-N3	1.456
N3-C4	1.468
C4-C5	1.535
C5-C6	1.533
C6-C7	1.527
C7-C8	1.527
C8-C9	1.529
C9-N10	1.459
N10-C11	1.459
C11-C12	1.526
C12-C13	1.529
C13-C14	1.535
C14-C15	1.535
C15-C16	1.532
C16-C1	1.520
C15-C4	1.544
C13-C8	1.533

angle	value (degrees)
C2-C1-C16	109.5
C1-C2-N3	113.2
C2-N3-C4	113.7
N3-C4-C5	107.2
N3-C4-C15	112.3
C5-C4-C15	114.2
C4-C5-C6	115.8
C5-C6-C7	117.3
C6-C7-C8	118.0
C7-C8-C9	112.6
C7-C8-C13	115.5
C9-C8-C13	109.4
C8-C9-N10	113.8
C9-N10-C11	111.6

### C1CN[C@@H]2CCCC[C@@H]2NC1

bond	length (Å)
C1-C2	1.527
C2-N3	1.458
N3-C4	1.461
C4-C5	1.530
C5-C6	1.522
C6-C7	1.524
C7-C8	1.523
C8-C9	1.525
C9-N10	1.460
N10-C11	1.457
C11-C1	1.530
C9-C4	1.543

angle	value (degrees)
C2-C1-C11	115.4
C1-C2-N3	117.2
C2-N3-C4	113.8
N3-C4-C5	111.2
N3-C4-C9	114.7
C5-C4-C9	110.0
C4-C5-C6	112.3
C5-C6-C7	110.0
C6-C7-C8	110.4
C7-C8-C9	112.7
C8-C9-N10	107.8
C8-C9-C4	111.4
N10-C9-C4	115.6
C9-N10-C11	118.2

### C1CN[C@H]2CCCC[C@H]2SC1

bond	length (Å)
C1-C2	1.526
C2-N3	1.461
N3-C4	1.450
C4-C5	1.521
C5-C6	1.533
C6-C7	1.536
C7-C8	1.523
C8-C9	1.536
C9-S10	1.810
S10-C11	1.809
C11-C1	1.520
C9-C4	1.559

angle	value (degrees)
C2-C1-C11	115.1
C1-C2-N3	114.8
C2-N3-C4	116.5
N3-C4-C5	109.5
N3-C4-C9	116.5
C5-C4-C9	109.5
C4-C5-C6	111.0
C5-C6-C7	111.7
C6-C7-C8	110.3
C7-C8-C9	110.6
C8-C9-S10	107.6
C8-C9-C4	111.7
S10-C9-C4	113.8
C9-S10-C11	100.2

### C1CN[C@H]2CCCC[C@@H]2SC1

bond	length (Å)
C1-C2	1.527
C2-N3	1.459
N3-C4	1.458
C4-C5	1.532
C5-C6	1.525
C6-C7	1.524
C7-C8	1.526
C8-C9	1.527
C9-S10	1.812
S10-C11	1.809
C11-C1	1.520
C9-C4	1.527

angle	value (degrees)
C2-C1-C11	115.3
C1-C2-N3	111.9
C2-N3-C4	119.0
N3-C4-C5	113.8
N3-C4-C9	113.1
C5-C4-C9	108.9
C4-C5-C6	111.3
C5-C6-C7	110.9
C6-C7-C8	111.4
C7-C8-C9	110.9
C8-C9-S10	110.0
C8-C9-C4	109.9
S10-C9-C4	113.8
C9-S10-C11	98.9

### C1CN[C@H]2CCCNC[C@H]2OC1

bond	length (Å)
C1-C2	1.527
C2-N3	1.460
N3-C4	1.463
C4-C5	1.534
C5-C6	1.527
C6-C7	1.528
C7-N8	1.457
N8-C9	1.454
C9-C10	1.524
C10-O11	1.420
O11-C12	1.417
C12-C1	1.519
C10-C4	1.540

angle	value (degrees)
C2-C1-C12	114.1
C1-C2-N3	116.4
C2-N3-C4	113.7
N3-C4-C5	110.3
N3-C4-C10	114.0
C5-C4-C10	113.5
C4-C5-C6	114.0
C5-C6-C7	114.1
C6-C7-N8	111.9
C7-N8-C9	115.1
N8-C9-C10	111.3
C9-C10-O11	104.1
C9-C10-C4	115.4
O11-C10-C4	112.7

### C1CN[C@H]2CCCNCC[C@@H]2C1

bond	length (Å)
C1-C2	1.522
C2-N3	1.457
N3-C4	1.468
C4-C5	1.530
C5-C6	1.536
C6-C7	1.533
C7-N8	1.454
N8-C9	1.457
C9-C10	1.536
C10-C11	1.527
C11-C12	1.532
C12-C1	1.521
C11-C4	1.536

angle	value (degrees)
C2-C1-C12	109.6
C1-C2-N3	113.4
C2-N3-C4	113.5
N3-C4-C5	107.4
N3-C4-C11	112.6
C5-C4-C11	115.2
C4-C5-C6	115.4
C5-C6-C7	115.1
C6-C7-N8	119.6
C7-N8-C9	116.9
N8-C9-C10	116.5
C9-C10-C11	118.7
C10-C11-C12	108.5
C10-C11-C4	115.4